Reaction thermochemistry (calculated, gas phase, 298.15 K, from a machine-learned potential, ±0.7 kcal/mol)

reaction	heat of reaction (kcal/mol)	ΔG (kcal/mol)
CSC=NOC(=O)CB(O)O + ClCl ⇌ O=C(CB(O)O)ON=CSCCl + Cl	-28.0	-27.3
CSC=NOC(=O)CB(O)O + OO ⇌ CS(=O)C=NOC(=O)CB(O)O + O	-43.9	-42.6